**Enthalpies of isomers, computed (gas phase, 298.15 K)**

**C15H21F2N (±1.2 kJ/mol)**

isomer,ΔH relative to the lowest isomer listed (kJ/mol)
C#C[C@@H]1CC[C@@]2(C(F)F)CN[C@H]3CCC[C@@H]3C[C@H]12,23.4
C#C[C@@H]1CC[C@@]2(C(F)F)CN[C@@H]3CCC[C@@H]3C[C@H]12,18.8
C#C[C@@H]1CC[C@@]2(C(F)F)CN[C@H]3CCC[C@@H]3C[C@@H]12,0.0
C#C[C@@H]1CC[C@]2(C(F)F)CN[C@@H]3CCC[C@@H]3C[C@@H]12,17.4

**C12H18N2O (±1 kJ/mol)**

isomer,ΔH relative to the lowest isomer listed (kJ/mol)
CN(C)/C=C/N(C)COc1ccccc1,0.0
CN(C)/C=C\N(C)COc1ccccc1,9.2

**C23H26 (±4 kJ/mol)**

isomer,ΔH relative to the lowest isomer listed (kJ/mol)
C(#C[C@@H]1Cc2ccc3ccccc3c2C1)C1CCCCCCC1,42.5
C(#C[C@@H]1CC[C@H]2CCCCC[C@@H]2C1)c1cccc2ccccc12,0.0
C#C[C@@H]1CCC[C@H]1CCc1cccc(CCc2ccccc2)c1,51.9

**C14H19ClOSi (±1.1 kJ/mol)**

isomer,ΔH relative to the lowest isomer listed (kJ/mol)
C=C(CO/C=C\[Si](C)(C)C)c1ccc(Cl)cc1,0.9
C=C(CO/C=C/[Si](C)(C)C)c1ccc(Cl)cc1,0.0

**C10H10N2O3 (±1 kJ/mol)**

isomer,ΔH relative to the lowest isomer listed (kJ/mol)
NC(=O)[C@@H]1NC(=O)[C@H]1Oc1ccccc1,0.0
NC(=O)[C@@H]1NC(=O)[C@@H]1Oc1ccccc1,2.4

**C16H23BrO4S (±1.3 kJ/mol)**

isomer,ΔH relative to the lowest isomer listed (kJ/mol)
CCOc1ccc(S(=O)(=O)COC)c([C@@H](C)[C@@H]2CC[C@@H]2Br)c1,11.7
CCOc1ccc(S(=O)(=O)COC)c([C@@H](C)[C@H]2CC[C@@H]2Br)c1,0.0
CCOc1ccc(S(=O)(=O)COC)c([C@@H](C)[C@H]2CC[C@H]2Br)c1,15.3
CCOc1ccc(S(=O)(=O)COC)c([C@@H](C)[C@@H]2CC[C@H]2Br)c1,7.1